Conformers, calculated (gas phase, atoms numbered as in the SMILES, hydrogens last, from a machine-learned potential, ±0.1 kcal/mol)

O=C1NC(=O)[C@H](c2cccs2)[C@@H]1B(O)O:

conformer: shape | relative energy (kcal/mol)
1: C4-C6-C7-C8 117°; C6-C12-B13-O14 -142°; C12-B13-O14-H22 3°; C12-B13-O15-H23 178°; hydrogen bond O14-H···O1 1.97 Å | 0.00
2: C4-C6-C7-C8 126°; C6-C12-B13-O14 -155°; C12-B13-O14-H22 7°; C12-B13-O15-H23 -14°; hydrogen bond O14-H···O1 1.97 Å | 1.75
3: C4-C6-C7-C8 -26°; C6-C12-B13-O14 -81°; C12-B13-O14-H22 178°; C12-B13-O15-H23 -4° | 3.82

O=C1NC(=O)[C@H](c2cccs2)[C@@H]1O:

1: C4-C6-C7-C8 126°; C6-C12-O13-H20 -143° | 0.00
2: C4-C6-C7-C8 -67°; C6-C12-O13-H20 -146° | 0.42
3: C4-C6-C7-C8 -20°; C6-C12-O13-H20 -171° | 1.08
4: C4-C6-C7-C8 -35°; C6-C12-O13-H20 -172° | 1.13
5: C4-C6-C7-C8 137°; C6-C12-O13-H20 54° | 1.46

O=C1NC(=O)[C@H](c2cccs2)[C@@H]1[SiH3]:

conformer: shape; relative energy (kcal/mol)
1: C4-C6-C7-C8 -27°; 0.00
2: C4-C6-C7-C8 151°; 0.82
3: C4-C6-C7-C8 147°; 1.19
4: C4-C6-C7-C8 134°; 1.32

O=C1NC(=O)[C@H](c2cccs2)[C@H]1c1ccccc1:

conformer: shape | relative energy (kcal/mol)
1: C4-C6-C7-C8 -17°; C6-C12-C13-C14 -108° | 0.00
2: C4-C6-C7-C8 126°; C6-C12-C13-C14 -87° | 0.02
3: C4-C6-C7-C8 -142°; C6-C12-C13-C14 -8° | 0.33
4: C4-C6-C7-C8 -50°; C6-C12-C13-C14 -128° | 1.15

O=C1NC(=O)[C@H](c2ccco2)[C@@H]1c1cccs1:

1: C4-C6-C7-C8 131°; C6-C12-C13-C14 -96° | 0.00
2: C4-C6-C7-C8 -13°; C6-C12-C13-C14 104° | 0.35
3: C4-C6-C7-C8 -19°; C6-C12-C13-C14 -84° | 0.84
4: C4-C6-C7-C8 -42°; C6-C12-C13-C14 62° | 1.90

O=C1NC(=O)[C@H](c2cccs2)[C@H]1c1ccco1:

1: C4-C6-C7-C8 0°; C6-C12-C13-C14 136° | 0.00
2: C4-C6-C7-C8 115°; C6-C12-C13-C14 -120° | 0.17
3: C4-C6-C7-C8 115°; C6-C12-C13-C14 134° | 0.45
4: C4-C6-C7-C8 -83°; C6-C12-C13-C14 128° | 0.68
5: C4-C6-C7-C8 -56°; C6-C12-C13-C14 129° | 0.91